## Effects of one substituent, calculated (isolated molecules, 298.15 K, machine-learned potential, ±0.02 eV)

### Bond dissociation enthalpy

| substituent | molecule | product | bond dissociation enthalpy (eV) |
| --- | --- | --- | --- |
| H | C=CCC(=O)c1ccccc1 | C=CCC(=O)c1c[c]ccc1 + [H] | 4.888 |
| phenyl | C=CCC(=O)c1cccc(-c2ccccc2)c1 | C=CCC(=O)c1c[c]cc(-c2ccccc2)c1 + [H] | 4.884 |
| trifluoromethyl | C=CCC(=O)c1cccc(C(F)(F)F)c1 | C=CCC(=O)c1c[c]cc(C(F)(F)F)c1 + [H] | 4.915 |
| bromo | C=CCC(=O)c1cccc(Br)c1 | C=CCC(=O)c1c[c]cc(Br)c1 + [H] | 4.893 |
| carbamoyl | C=CCC(=O)c1cccc(C(N)=O)c1 | C=CCC(=O)c1c[c]cc(C(N)=O)c1 + [H] | 4.911 |
| methylsulfonyl | C=CCC(=O)c1cccc(S(C)(=O)=O)c1 | C=CCC(=O)c1c[c]cc(S(C)(=O)=O)c1 + [H] | 4.910 |
| cyano | C=CCC(=O)c1cccc(C#N)c1 | C=CCC(=O)c1c[c]cc(C#N)c1 + [H] | 4.918 |
| cyclopropyl | C=CCC(=O)c1cccc(C2CC2)c1 | C=CCC(=O)c1c[c]cc(C2CC2)c1 + [H] | 4.888 |
| amino | C=CCC(=O)c1cccc(N)c1 | C=CCC(=O)c1c[c]cc(N)c1 + [H] | 4.886 |
| acetoxy | C=CCC(=O)c1cccc(OC(C)=O)c1 | C=CCC(=O)c1c[c]cc(OC(C)=O)c1 + [H] | 4.899 |
| methylthio | C=CCC(=O)c1cccc(SC)c1 | C=CCC(=O)c1c[c]cc(SC)c1 + [H] | 4.892 |
| aminomethyl | C=CCC(=O)c1cccc(CN)c1 | C=CCC(=O)c1c[c]cc(CN)c1 + [H] | 4.882 |

### Deprotonation enthalpy

| substituent | molecule | product | deprotonation enthalpy (eV) |
| --- | --- | --- | --- |
| nitro | CC(=O)ONC(=O)N[N+](=O)[O-] | CC(=O)O[N-]C(=O)N[N+](=O)[O-] | 14.234 |
| methoxycarbonyl | COC(=O)NC(=O)NOC(C)=O | COC(=O)NC(=O)[N-]OC(C)=O | 14.724 |
| aminomethyl | CC(=O)ONC(=O)NCN | CC(=O)O[N-]C(=O)NCN | 14.904 |
| H | CC(=O)ONC(N)=O | CC(=O)O[N-]C(N)=O | 14.849 |
| benzyl | CC(=O)ONC(=O)NCc1ccccc1 | CC(=O)O[N-]C(=O)NCc1ccccc1 | 14.790 |
| cyanomethyl | CC(=O)ONC(=O)NCC#N | CC(=O)O[N-]C(=O)NCC#N | 14.451 |
| cyclopropyl | CC(=O)ONC(=O)NC1CC1 | CC(=O)O[N-]C(=O)NC1CC1 | 14.877 |